Computed electron affinities of radicals (isolated molecules, 298.15 K, machine-learned potential, ±0.03 eV):

radical: anion; electron affinity (eV)
- CCCOC(=O)c1cccc(C[NH])c1: CCCOC(=O)c1cccc(C[NH-])c1; 1.160